# Calculated vibrations (gas phase, harmonic)

## C/C(=C\CC(=O)O)CC(=O)O, C7H10O4

Vibrational wavenumbers, cm⁻¹: 20, 33, 40, 63, 87, 132, 177, 257, 310, 312, 355, 458, 496, 512, 523, 578, 628, 653, 659, 675, 798, 871, 893, 908, 950, 965, 1041, 1062, 1127, 1155, 1160, 1208, 1227, 1254, 1298, 1318, 1378, 1408, 1422, 1433, 1455, 1458, 1491, 1506, 1742, 1818, 1821, 3036, 3038, 3046, 3098, 3101, 3117, 3146, 3166, 3770, 3775
Zero-point energy: 439 kJ/mol
Entropy at 298.15 K (vibrations below 60 cm^-1 counted as 60): 462.0 J/(mol K)
Rotational constants (GHz): 2.863, 0.408, 0.386

## C=C[C@H](OC/C=C/CCl)c1ccc([N+](=O)[O-])cc1, C13H14ClNO3

Vibrational wavenumbers, cm⁻¹: 17, 31, 34, 47, 61, 69, 97, 119, 149, 164, 196, 201, 236, 262, 311, 323, 362, 389, 418, 448, 467, 522, 526, 547, 586, 619, 638, 710, 717, 721, 773, 844, 847, 857, 874, 880, 905, 949, 953, 977, 989, 1001, 1002, 1015, 1026, 1035, 1083, 1112, 1117, 1120, 1132, 1158, 1195, 1201, 1226, 1274, 1286, 1294, 1319, 1323, 1340, 1345, 1357, 1378, 1386, 1407, 1446, 1452, 1494, 1502, 1531, 1586, 1647, 1656, 1693, 1722, 2998, 3022, 3095, 3101, 3147, 3151, 3158, 3165, 3171, 3180, 3194, 3233, 3234, 3258
Zero-point energy: 657 kJ/mol
Entropy at 298.15 K (vibrations below 60 cm^-1 counted as 60): 572.8 J/(mol K)
Rotational constants (GHz): 0.410, 0.241, 0.174

## C=C[C@H](N/C=C/[S@@](C)=O)P(C)C, C8H16NOPS

Vibrational wavenumbers, cm⁻¹: 35, 40, 54, 73, 91, 118, 152, 173, 178, 196, 219, 232, 246, 254, 289, 294, 330, 371, 398, 425, 448, 517, 572, 641, 693, 694, 734, 735, 790, 831, 851, 879, 930, 938, 946, 949, 969, 970, 990, 1017, 1055, 1104, 1135, 1198, 1235, 1247, 1311, 1317, 1323, 1326, 1332, 1338, 1452, 1456, 1465, 1466, 1468, 1475, 1480, 1519, 1678, 1683, 3010, 3027, 3029, 3039, 3115, 3117, 3136, 3137, 3140, 3146, 3151, 3156, 3171, 3208, 3234, 3612
Zero-point energy: 603 kJ/mol
Entropy at 298.15 K (vibrations below 60 cm^-1 counted as 60): 535.6 J/(mol K)
Rotational constants (GHz): 1.352, 0.302, 0.280